**Conformers, calculated (isolated molecules, atoms numbered as in the SMILES, hydrogens last, ±0.4 kJ/mol)**

**C=C[C@@H](N/C=C\Cl)OC(C)=O**

{"conformer": "1", "shape": "C1-C2-C3-N4 -128°; C2-C3-N4-C5 57°; C3-N4-C5-C6 153°; C2-C3-O8-C9 166°; C3-O8-C9-C10 178°", "energy_above_the_lowest_kj_per_mol": 0.00}
{"conformer": "2", "shape": "C1-C2-C3-N4 18°; C2-C3-N4-C5 -166°; C3-N4-C5-C6 -156°; C2-C3-O8-C9 147°; C3-O8-C9-C10 176°", "energy_above_the_lowest_kj_per_mol": 1.06}
{"conformer": "3", "shape": "C1-C2-C3-N4 15°; C2-C3-N4-C5 -168°; C3-N4-C5-C6 -155°; C2-C3-O8-C9 85°; C3-O8-C9-C10 179°", "energy_above_the_lowest_kj_per_mol": 5.31}
{"conformer": "4", "shape": "C1-C2-C3-N4 135°; C2-C3-N4-C5 -171°; C3-N4-C5-C6 -155°; C2-C3-O8-C9 89°; C3-O8-C9-C10 -179°", "energy_above_the_lowest_kj_per_mol": 7.01}
{"conformer": "5", "shape": "C1-C2-C3-N4 107°; C2-C3-N4-C5 53°; C3-N4-C5-C6 150°; C2-C3-O8-C9 166°; C3-O8-C9-C10 177°", "energy_above_the_lowest_kj_per_mol": 7.09}

**C=C[C@@H](N/C=C\Cl)Oc1ccccc1**

{"conformer": "1", "shape": "C1-C2-C3-N4 -122°; C2-C3-N4-C5 59°; C3-N4-C5-C6 154°; C2-C3-O8-C9 87°; C3-O8-C9-C10 165°", "energy_above_the_lowest_kj_per_mol": 0.00}
{"conformer": "2", "shape": "C1-C2-C3-N4 19°; C2-C3-N4-C5 -159°; C3-N4-C5-C6 -158°; C2-C3-O8-C9 169°; C3-O8-C9-C10 111°", "energy_above_the_lowest_kj_per_mol": 0.08}
{"conformer": "3", "shape": "C1-C2-C3-N4 11°; C2-C3-N4-C5 -90°; C3-N4-C5-C6 152°; C2-C3-O8-C9 162°; C3-O8-C9-C10 -176°", "energy_above_the_lowest_kj_per_mol": 3.07}
{"conformer": "4", "shape": "C1-C2-C3-N4 115°; C2-C3-N4-C5 64°; C3-N4-C5-C6 -151°; C2-C3-O8-C9 161°; C3-O8-C9-C10 -171°", "energy_above_the_lowest_kj_per_mol": 7.00}

**C=C[C@@H](N/C=C/Cl)[S@](C)=O**

{"conformer": "1", "shape": "C1-C2-C3-N4 153°; C2-C3-N4-C5 -76°; C3-N4-C5-C6 15°; C2-C3-S8-C9 -53°; hydrogen bond N4-H···O10 2.11 Å", "energy_above_the_lowest_kj_per_mol": 0.00}
{"conformer": "2", "shape": "C1-C2-C3-N4 145°; C2-C3-N4-C5 -68°; C3-N4-C5-C6 -140°; C2-C3-S8-C9 -55°; hydrogen bond N4-H···O10 2.17 Å", "energy_above_the_lowest_kj_per_mol": 5.63}
{"conformer": "3", "shape": "C1-C2-C3-N4 -10°; C2-C3-N4-C5 -76°; C3-N4-C5-C6 -137°; C2-C3-S8-C9 -59°; hydrogen bond N4-H···O10 2.14 Å", "energy_above_the_lowest_kj_per_mol": 7.03}
{"conformer": "4", "shape": "C1-C2-C3-N4 126°; C2-C3-N4-C5 -70°; C3-N4-C5-C6 -12°; C2-C3-S8-C9 49°", "energy_above_the_lowest_kj_per_mol": 9.24}
{"conformer": "5", "shape": "C1-C2-C3-N4 126°; C2-C3-N4-C5 -168°; C3-N4-C5-C6 13°; C2-C3-S8-C9 56°", "energy_above_the_lowest_kj_per_mol": 9.29}